Bond strengths (computed, isolated molecules, 298.15 K, machine-learned potential, ±2 kJ/mol):

CS(=O)(=O)C=CCS

bond	radicals formed	bond dissociation enthalpy (kJ/mol)
C-S	[CH2]C=CS(C)(=O)=O + [SH]	251
C-S	[CH3] + O=[S](=O)C=CCS	301
C-S	C[S](=O)=O + [CH]=CCS	339
C-H	CS(=O)(=O)C=C[CH]S + [H]	340
S-H	CS(=O)(=O)C=CC[S] + [H]	367
C-C	[CH]=CS(C)(=O)=O + [CH2]S	399
C-H	[CH2]S(=O)(=O)C=CCS + [H]	436
C-H	CS(=O)(=O)C=[C]CS + [H]	447
C-H	CS(=O)(=O)[C]=CCS + [H]	467

CS(=O)(=O)CC=CC#N

bond	radicals formed	bond dissociation enthalpy (kJ/mol)
C-S	C[S](=O)=O + [CH2]C=CC#N	229
C-S	[CH3] + N#CC=CC[S](=O)=O	308
C-H	CS(=O)(=O)[CH]C=CC#N + [H]	364
C-H	[CH2]S(=O)(=O)CC=CC#N + [H]	438
C-C	[CH2]S(C)(=O)=O + [CH]=CC#N	449
C-H	CS(=O)(=O)CC=[C]C#N + [H]	454
C-H	CS(=O)(=O)C[C]=CC#N + [H]	471
C-C	[CH]=CCS(C)(=O)=O + [C]#N	554

CS(=O)(=O)CC=CCN

bond	radicals formed	bond dissociation enthalpy (kJ/mol)
C-S	C[S](=O)=O + [CH2]C=CCN	245
C-N	[CH2]C=CCS(C)(=O)=O + [NH2]	296
C-S	[CH3] + NCC=CC[S](=O)=O	302
C-H	CS(=O)(=O)CC=C[CH]N + [H]	319
C-H	CS(=O)(=O)[CH]C=CCN + [H]	367
C-C	[CH]=CCS(C)(=O)=O + [CH2]N	395
N-H	CS(=O)(=O)CC=CC[NH] + [H]	420
C-H	[CH2]S(=O)(=O)CC=CCN + [H]	437
C-C	[CH2]S(C)(=O)=O + [CH]=CCN	440
C-H	CS(=O)(=O)C[C]=CCN + [H]	452
C-H	CS(=O)(=O)CC=[C]CN + [H]	454

CS(=O)(=O)CC=CCO

bond	radicals formed	bond dissociation enthalpy (kJ/mol)
C-S	C[S](=O)=O + [CH2]C=CCO	249
C-S	[CH3] + O=[S](=O)CC=CCO	302
C-H	CS(=O)(=O)CC=C[CH]O + [H]	331
C-O	[CH2]C=CCS(C)(=O)=O + [OH]	335
C-H	CS(=O)(=O)[CH]C=CCO + [H]	374
C-C	[CH]=CCS(C)(=O)=O + [CH2]O	416
C-H	[CH2]S(=O)(=O)CC=CCO + [H]	439
C-C	[CH2]S(C)(=O)=O + [CH]=CCO	444
O-H	CS(=O)(=O)CC=CC[O] + [H]	448
C-H	CS(=O)(=O)C[C]=CCO + [H]	450
C-H	CS(=O)(=O)CC=[C]CO + [H]	451